Bond strengths, computed (isolated molecules, 298.15 K, machine-learned potential, ±0.03 eV)

**N#CCC(=O)Nc1cccc(Br)c1**

bond: radicals formed | bond dissociation enthalpy (eV)
- C-C: [C]#N + [CH2]C(=O)Nc1cccc(Br)c1 | 5.005
- C-C: [CH2]C#N + O=[C]Nc1cccc(Br)c1 | 3.455
- C-N: N#CC[C]=O + [NH]c1cccc(Br)c1 | 3.791
- C-N: N#CCC([NH])=O + Brc1c[c]ccc1 | 4.894
- C-Br: N#CCC(=O)Nc1c[c]ccc1 + bromine atom ([Br]) | 3.544
- C-H: N#C[CH]C(=O)Nc1cccc(Br)c1 + hydrogen atom ([H]) | 3.958
- N-H: N#CCC(=O)[N]c1cccc(Br)c1 + hydrogen atom ([H]) | 4.281
- C-H: N#CCC(=O)Nc1[c]ccc(Br)c1 + hydrogen atom ([H]) | 4.950
- C-H: N#CCC(=O)Nc1c[c]cc(Br)c1 + hydrogen atom ([H]) | 4.899
- C-H: N#CCC(=O)Nc1cc[c]c(Br)c1 + hydrogen atom ([H]) | 4.981
- C-H: N#CCC(=O)Nc1[c]c(Br)ccc1 + hydrogen atom ([H]) | 4.964

**N#CCC(=O)Nc1cccc(C(=O)O)c1**

- C-C: [C]#N + [CH2]C(=O)Nc1cccc(C(=O)O)c1 | 4.991
- C-C: [CH2]C#N + O=[C]Nc1cccc(C(=O)O)c1 | 3.447
- C-N: N#CC[C]=O + [NH]c1cccc(C(=O)O)c1 | 3.807
- C-N: N#CCC([NH])=O + O=C(O)c1c[c]ccc1 | 4.912
- C-C: N#CCC(=O)Nc1c[c]ccc1 + O=[C]O | 4.623
- C-O: N#CCC(=O)Nc1cccc([C]=O)c1 + hydroxyl radical ([OH]) | 4.766
- C-H: N#C[CH]C(=O)Nc1cccc(C(=O)O)c1 + hydrogen atom ([H]) | 3.952
- N-H: N#CCC(=O)[N]c1cccc(C(=O)O)c1 + hydrogen atom ([H]) | 4.297
- C-H: N#CCC(=O)Nc1[c]ccc(C(=O)O)c1 + hydrogen atom ([H]) | 4.922
- C-H: N#CCC(=O)Nc1c[c]cc(C(=O)O)c1 + hydrogen atom ([H]) | 4.908
- C-H: N#CCC(=O)Nc1cc[c]c(C(=O)O)c1 + hydrogen atom ([H]) | 4.974
- O-H: N#CCC(=O)Nc1cccc(C([O])=O)c1 + hydrogen atom ([H]) | 4.768
- C-H: N#CCC(=O)Nc1[c]c(C(=O)O)ccc1 + hydrogen atom ([H]) | 4.976

**N#CCC(=O)Nc1cccc(C(F)(F)F)c1**

- C-C: [C]#N + [CH2]C(=O)Nc1cccc(C(F)(F)F)c1 | 4.995
- C-C: [CH2]C#N + O=[C]Nc1cccc(C(F)(F)F)c1 | 3.454
- C-N: N#CC[C]=O + [NH]c1cccc(C(F)(F)F)c1 | 3.803
- C-N: N#CCC([NH])=O + FC(F)(F)c1c[c]ccc1 | 4.908
- C-C: N#CCC(=O)Nc1c[c]ccc1 + F[C](F)F | 4.768
- C-F: N#CCC(=O)Nc1cccc([C](F)F)c1 + fluorine atom ([F]) | 5.175
- C-H: N#C[CH]C(=O)Nc1cccc(C(F)(F)F)c1 + hydrogen atom ([H]) | 3.956
- N-H: N#CCC(=O)[N]c1cccc(C(F)(F)F)c1 + hydrogen atom ([H]) | 4.299
- C-H: N#CCC(=O)Nc1[c]ccc(C(F)(F)F)c1 + hydrogen atom ([H]) | 4.939
- C-H: N#CCC(=O)Nc1c[c]cc(C(F)(F)F)c1 + hydrogen atom ([H]) | 4.919
- C-H: N#CCC(=O)Nc1cc[c]c(C(F)(F)F)c1 + hydrogen atom ([H]) | 4.986
- C-H: N#CCC(=O)Nc1[c]c(C(F)(F)F)ccc1 + hydrogen atom ([H]) | 4.988

**N#CCC(=O)Nc1cccc(C=O)c1**

- C-C: [C]#N + [CH2]C(=O)Nc1cccc(C=O)c1 | 5.005
- C-C: [CH2]C#N + O=[C]Nc1cccc(C=O)c1 | 3.446
- C-N: N#CC[C]=O + [NH]c1cccc(C=O)c1 | 3.802
- C-N: N#CCC([NH])=O + O=Cc1c[c]ccc1 | 4.907
- C-C: N#CCC(=O)Nc1c[c]ccc1 + formyl radical ([CH]=O) | 4.287
- C-H: N#C[CH]C(=O)Nc1cccc(C=O)c1 + hydrogen atom ([H]) | 3.952
- N-H: N#CCC(=O)[N]c1cccc(C=O)c1 + hydrogen atom ([H]) | 4.294
- C-H: N#CCC(=O)Nc1[c]ccc(C=O)c1 + hydrogen atom ([H]) | 4.919
- C-H: N#CCC(=O)Nc1c[c]cc(C=O)c1 + hydrogen atom ([H]) | 4.908
- C-H: N#CCC(=O)Nc1cc[c]c(C=O)c1 + hydrogen atom ([H]) | 4.953
- C-H: N#CCC(=O)Nc1cccc([C]=O)c1 + hydrogen atom ([H]) | 3.960
- C-H: N#CCC(=O)Nc1[c]c(C=O)ccc1 + hydrogen atom ([H]) | 4.970

**N#CCC(=O)Nc1cccc(CO)c1**

- C-C: [C]#N + [CH2]C(=O)Nc1cccc(CO)c1 | 5.011
- C-C: [CH2]C#N + O=[C]Nc1cccc(CO)c1 | 3.449
- C-N: N#CC[C]=O + [NH]c1cccc(CO)c1 | 3.785
- C-N: N#CCC([NH])=O + OCc1c[c]ccc1 | 4.912
- C-C: N#CCC(=O)Nc1c[c]ccc1 + [CH2]O | 4.307
- C-O: [CH2]c1cccc(NC(=O)CC#N)c1 + hydroxyl radical ([OH]) | 3.533
- C-H: N#C[CH]C(=O)Nc1cccc(CO)c1 + hydrogen atom ([H]) | 3.951
- N-H: N#CCC(=O)[N]c1cccc(CO)c1 + hydrogen atom ([H]) | 4.260
- C-H: N#CCC(=O)Nc1[c]ccc(CO)c1 + hydrogen atom ([H]) | 4.933
- C-H: N#CCC(=O)Nc1c[c]cc(CO)c1 + hydrogen atom ([H]) | 4.892
- C-H: N#CCC(=O)Nc1cc[c]c(CO)c1 + hydrogen atom ([H]) | 4.920
- C-H: N#CCC(=O)Nc1cccc([CH]O)c1 + hydrogen atom ([H]) | 3.598
- O-H: N#CCC(=O)Nc1cccc(C[O])c1 + hydrogen atom ([H]) | 4.547
- C-H: N#CCC(=O)Nc1[c]c(CO)ccc1 + hydrogen atom ([H]) | 4.914

**N#CCC(=O)Nc1cccc(N)c1**

- C-C: [C]#N + [CH2]C(=O)Nc1cccc(N)c1 | 5.020
- C-C: [CH2]C#N + Nc1cccc(N[C]=O)c1 | 3.452
- C-N: N#CC[C]=O + [NH]c1cccc(N)c1 | 3.809
- C-N: N#CCC([NH])=O + Nc1c[c]ccc1 | 4.937
- C-N: N#CCC(=O)Nc1c[c]ccc1 + amino radical ([NH2]) | 4.552
- C-H: N#C[CH]C(=O)Nc1cccc(N)c1 + hydrogen atom ([H]) | 3.948
- N-H: N#CCC(=O)[N]c1cccc(N)c1 + hydrogen atom ([H]) | 4.290
- C-H: N#CCC(=O)Nc1[c]ccc(N)c1 + hydrogen atom ([H]) | 4.970
- C-H: N#CCC(=O)Nc1c[c]cc(N)c1 + hydrogen atom ([H]) | 4.897
- C-H: N#CCC(=O)Nc1cc[c]c(N)c1 + hydrogen atom ([H]) | 4.945
- N-H: N#CCC(=O)Nc1cccc([NH])c1 + hydrogen atom ([H]) | 3.991
- C-H: N#CCC(=O)Nc1[c]c(N)ccc1 + hydrogen atom ([H]) | 4.940

**N#CCC(=O)Nc1cccc(S)c1**

- C-C: [C]#N + [CH2]C(=O)Nc1cccc(S)c1 | 5.010
- C-C: [CH2]C#N + O=[C]Nc1cccc(S)c1 | 3.459
- C-N: N#CC[C]=O + [NH]c1cccc(S)c1 | 3.802
- C-N: N#CCC([NH])=O + Sc1c[c]ccc1 | 4.917
- C-S: N#CCC(=O)Nc1c[c]ccc1 + sulfanyl radical ([SH]) | 3.816
- C-H: N#C[CH]C(=O)Nc1cccc(S)c1 + hydrogen atom ([H]) | 3.952
- N-H: N#CCC(=O)[N]c1cccc(S)c1 + hydrogen atom ([H]) | 4.266
- C-H: N#CCC(=O)Nc1[c]ccc(S)c1 + hydrogen atom ([H]) | 4.955
- C-H: N#CCC(=O)Nc1c[c]cc(S)c1 + hydrogen atom ([H]) | 4.907
- C-H: N#CCC(=O)Nc1cc[c]c(S)c1 + hydrogen atom ([H]) | 4.941
- S-H: N#CCC(=O)Nc1cccc([S])c1 + hydrogen atom ([H]) | 3.525
- C-H: N#CCC(=O)Nc1[c]c(S)ccc1 + hydrogen atom ([H]) | 4.910

**N#CCC(=O)Nc1cccc([N+](=O)[O-])c1**

- C-C: [C]#N + [CH2]C(=O)Nc1cccc([N+](=O)[O-])c1 | 4.978
- C-C: [CH2]C#N + O=[C]Nc1cccc([N+](=O)[O-])c1 | 3.452
- C-N: N#CC[C]=O + [NH]c1cccc([N+](=O)[O-])c1 | 3.810
- C-N: N#CCC([NH])=O + O=[N+]([O-])c1c[c]ccc1 | 4.902
- C-H: N#C[CH]C(=O)Nc1cccc([N+](=O)[O-])c1 + hydrogen atom ([H]) | 3.957
- N-H: N#CCC(=O)[N]c1cccc([N+](=O)[O-])c1 + hydrogen atom ([H]) | 4.335
- C-H: N#CCC(=O)Nc1[c]ccc([N+](=O)[O-])c1 + hydrogen atom ([H]) | 4.936
- C-H: N#CCC(=O)Nc1c[c]cc([N+](=O)[O-])c1 + hydrogen atom ([H]) | 4.926
- C-H: N#CCC(=O)Nc1cc[c]c([N+](=O)[O-])c1 + hydrogen atom ([H]) | 5.046
- C-H: N#CCC(=O)Nc1[c]c([N+](=O)[O-])ccc1 + hydrogen atom ([H]) | 5.052
- C-N: N#CCC(=O)Nc1c[c]ccc1 + O=[N+][O-] | 3.152